Distorted molecules, calculated positions (Å) and forces (kJ/mol/Å, ±0.9). Atoms in the order of the SMILES, hydrogens last

C[S@](=O)C[C@H](C#N)c1ccc(N)cc1

Energy above the relaxed shape: 48.0 kJ/mol

C1: at (2.157, -2.927, 1.622); force (-116.7, 139.8, 135.0)
S2: at (1.574, -1.253, 1.234); force (102.1, 101.1, 21.5)
O3: at (1.866, -0.352, 2.416); force (-31.9, -101.0, -79.8)
C4: at (-0.184, -1.610, 1.291); force (74.8, -122.4, 115.4)
C5: at (-0.935, -0.341, 1.377); force (-49.7, 244.7, 10.2)
C6: at (-2.366, -0.641, 1.555); force (196.6, 51.8, -18.3)
N7: at (-3.465, -0.924, 1.672); force (-179.3, -45.0, 18.6)
C8: at (-0.710, 0.567, 0.147); force (-151.2, -132.8, -105.1)
C9: at (-1.429, 0.279, -1.091); force (189.3, 126.2, 220.6)
C10: at (-1.171, 1.038, -2.193); force (-43.4, 32.6, -110.9)
C11: at (-0.242, 2.088, -2.178); force (97.3, 42.7, 79.5)
N12: at (-0.013, 2.890, -3.300); force (9.1, -9.6, -52.3)
C13: at (0.452, 2.365, -0.990); force (-79.0, -100.7, 47.6)
C14: at (0.201, 1.588, 0.187); force (-74.1, 50.3, -332.8)
H15: at (3.203, -2.893, 1.731); force (123.8, 7.6, -29.1)
H16: at (1.809, -3.588, 0.875); force (-27.5, -78.6, -61.6)
H17: at (1.754, -3.094, 2.620); force (-17.2, -47.6, -7.9)
H18: at (-0.415, -2.182, 0.405); force (-20.3, -23.4, -25.4)
H19: at (-0.350, -2.197, 2.213); force (-3.6, 0.3, -45.1)
H20: at (-0.595, 0.268, 2.265); force (-27.8, -83.3, -68.8)
H21: at (-2.159, -0.474, -1.097); force (-82.8, -88.7, -8.1)
H22: at (-1.743, 0.869, -3.111); force (22.3, -2.5, 25.3)
H23: at (-0.222, 2.434, -4.180); force (-1.4, 11.7, 20.9)
H24: at (0.899, 3.343, -3.355); force (-49.7, -30.9, 26.1)
H25: at (1.167, 3.170, -0.969); force (11.8, 9.1, 6.5)
H26: at (0.754, 1.768, 1.022); force (128.2, 48.6, 218.0)

C(=CCc1ccco1)=Cc1ccccc1

Energy above the relaxed shape: 32.4 kJ/mol

C1: at (-0.132, 1.810, 0.575); force (1.0, -0.9, 1.0)
C2: at (0.680, 1.459, 1.537); force (-3.0, 4.6, -2.6)
C3: at (0.277, 0.540, 2.666); force (-10.9, -20.9, -36.6)
C4: at (1.049, -0.731, 2.633); force (47.4, -98.7, -22.6)
C5: at (1.951, -1.299, 3.473); force (7.6, -16.4, -5.8)
C6: at (2.358, -2.530, 2.861); force (62.8, -38.6, 60.9)
C7: at (1.671, -2.611, 1.698); force (260.9, -321.1, 83.6)
O8: at (0.932, -1.611, 1.551); force (-386.2, 513.1, -88.1)
C9: at (-0.953, 2.096, -0.408); force (-2.1, 2.3, -1.5)
C10: at (-1.119, 1.269, -1.615); force (1.5, 0.4, 2.7)
C11: at (-1.932, 1.725, -2.652); force (1.1, -3.4, -1.4)
C12: at (-2.108, 0.963, -3.803); force (-1.0, 1.8, 0.4)
C13: at (-1.472, -0.266, -3.927); force (0.0, 0.2, -0.3)
C14: at (-0.661, -0.729, -2.893); force (0.8, -2.5, -0.3)
C15: at (-0.485, 0.029, -1.745); force (-0.3, -0.6, -0.6)
H16: at (1.709, 1.801, 1.522); force (0.9, -0.1, 0.3)
H17: at (0.466, 1.019, 3.627); force (4.3, -8.0, 0.0)
H18: at (-0.791, 0.333, 2.598); force (-1.5, 3.9, 0.7)
H19: at (2.282, -0.891, 4.411); force (2.0, -1.5, 1.1)
H20: at (3.063, -3.250, 3.237); force (1.1, 2.5, 4.9)
H21: at (1.638, -3.338, 0.908); force (14.2, -18.3, 4.1)
H22: at (-1.553, 2.998, -0.345); force (0.8, -1.5, 0.1)
H23: at (-2.428, 2.682, -2.556); force (-1.1, 1.4, -0.4)
H24: at (-2.742, 1.329, -4.598); force (0.6, 0.0, 0.4)
H25: at (-1.608, -0.861, -4.819); force (0.1, 0.0, 0.1)
H26: at (-0.168, -1.688, -2.982); force (-0.5, 1.6, 0.2)
H27: at (0.136, -0.338, -0.937); force (-0.3, 0.3, -0.8)

COP(=O)(OC)O/C=C\Cc1ccccc1

Energy above the relaxed shape: 234.4 kJ/mol

C1: at (2.173, -0.673, 0.096); force (-520.3, -197.5, 217.3)
O2: at (1.937, -1.234, -1.191); force (-40.8, -114.3, -60.5)
P3: at (0.597, -2.020, -1.560); force (196.0, 106.0, 651.1)
O4: at (0.531, -2.550, -2.843); force (-26.8, -157.3, -436.0)
O5: at (0.490, -3.050, -0.309); force (-21.7, 68.2, -120.1)
C6: at (-0.625, -3.946, -0.328); force (-156.4, 250.2, -44.9)
O7: at (-0.498, -0.975, -1.138); force (-36.9, -74.2, 54.8)
C8: at (-1.001, -0.140, -2.067); force (-100.3, 173.5, 19.4)
C9: at (-1.719, 0.909, -1.627); force (-93.4, 106.3, -289.8)
C10: at (-2.086, 1.256, -0.227); force (118.4, -307.8, 111.3)
C11: at (-0.833, 1.586, 0.583); force (-224.6, -9.4, -159.0)
C12: at (-0.582, 1.064, 1.807); force (-684.0, -307.0, -88.3)
C13: at (0.402, 1.483, 2.528); force (309.5, -167.9, 758.5)
C14: at (1.331, 2.369, 2.149); force (120.8, 180.2, -256.1)
C15: at (1.096, 2.896, 0.807); force (342.1, 81.5, 280.0)
C16: at (0.014, 2.516, 0.080); force (143.2, 169.4, -195.7)
H17: at (2.182, -1.461, 0.976); force (-22.4, 124.6, -189.1)
H18: at (3.060, -0.254, 0.068); force (403.9, 203.9, -26.4)
H19: at (1.356, 0.099, 0.311); force (122.1, -106.0, -14.9)
H20: at (-0.537, -4.592, 0.450); force (65.1, -172.9, 217.5)
H21: at (-0.684, -4.495, -1.220); force (5.9, -56.4, -132.6)
H22: at (-1.619, -3.430, -0.152); force (114.4, -12.2, -39.1)
H23: at (-0.771, -0.365, -3.097); force (-6.2, 8.6, -7.2)
H24: at (-2.122, 1.617, -2.460); force (76.4, -139.2, 144.6)
H25: at (-2.597, 0.361, 0.275); force (61.4, 105.9, -63.7)
H26: at (-2.774, 2.035, -0.211); force (-102.7, 143.6, 3.6)
H27: at (-1.486, 0.398, 2.240); force (244.3, 118.9, -80.4)
H28: at (0.482, 0.997, 3.628); force (-2.9, 116.2, -242.4)
H29: at (2.225, 2.609, 2.772); force (-97.7, -2.1, -74.5)
H30: at (1.910, 3.599, 0.472); force (-127.6, -65.3, -11.8)
H31: at (-0.023, 2.988, -0.928); force (-59.0, -67.5, 74.2)

CC(=O)OC1=CCC[C@H]1C1CCC1

Energy above the relaxed shape: 182.6 kJ/mol

C1: at (1.710, 3.394, 0.348); force (367.1, -446.2, 90.0)
C2: at (1.282, 2.242, -0.526); force (27.7, -1.4, 94.4)
O3: at (0.629, 2.370, -1.501); force (-96.2, 33.7, -160.2)
O4: at (1.684, 1.026, -0.089); force (111.0, 27.0, 94.6)
C5: at (1.237, -0.097, -0.729); force (-66.5, -44.3, -11.5)
C6: at (1.974, -1.082, -1.231); force (172.7, 20.4, -15.3)
C7: at (1.141, -2.234, -1.758); force (140.2, 56.1, 283.0)
C8: at (-0.215, -1.738, -1.679); force (-272.7, 401.1, -98.6)
C9: at (-0.204, -0.421, -0.715); force (-161.7, -26.8, -183.3)
C10: at (-0.828, -0.688, 0.623); force (334.3, -272.3, 128.3)
C11: at (-2.276, -1.080, 0.765); force (-21.2, 718.7, 70.8)
C12: at (-2.149, -0.298, 2.253); force (10.9, -99.2, -238.0)
C13: at (-0.884, 0.387, 1.718); force (-41.0, 104.9, -101.9)
H14: at (1.260, 3.319, 1.283); force (-87.0, -28.6, 161.2)
H15: at (2.848, 3.253, 0.563); force (-187.6, 68.3, -56.5)
H16: at (1.425, 4.236, -0.086); force (-66.5, 355.6, -189.2)
H17: at (3.083, -1.089, -1.156); force (-89.3, -1.4, -32.0)
H18: at (1.425, -2.610, -2.670); force (70.0, -65.4, -210.6)
H19: at (1.257, -3.001, -1.034); force (33.0, -114.7, 55.0)
H20: at (-0.499, -1.312, -2.684); force (14.1, -45.0, 81.9)
H21: at (-1.044, -2.345, -1.387); force (-11.6, -88.9, 23.5)
H22: at (-0.811, 0.398, -1.175); force (43.8, -53.4, 6.1)
H23: at (-0.183, -1.576, 1.061); force (-107.8, 126.2, -48.9)
H24: at (-2.921, -0.379, 0.050); force (99.6, -167.0, 140.7)
H25: at (-2.584, -2.013, 0.854); force (-118.9, -402.4, -20.3)
H26: at (-1.968, -1.013, 3.020); force (27.3, -55.7, 52.5)
H27: at (-2.978, 0.294, 2.499); force (-98.7, 87.0, 42.3)
H28: at (-0.017, 0.546, 2.406); force (-70.6, -5.3, -74.7)
H29: at (-1.177, 1.335, 1.140); force (45.8, -80.6, 116.6)